## Geometry and vibrations (computed, isolated molecules, Å, at the energy minimum)

### CSC/C=C/c1cccc(SC)c1, C11H14S2

27
CSC/C=C/c1cccc(SC)c1
C -1.26 1.89 -3.31
S -2.69 0.82 -3.08
C -2.88 0.99 -1.28
C -1.74 0.38 -0.53
C -0.85 1.10 0.15
C 0.32 0.58 0.88
C 1.09 1.47 1.63
C 2.20 1.03 2.33
C 2.56 -0.31 2.30
C 1.80 -1.22 1.56
S 2.34 -2.89 1.59
C 1.09 -3.73 0.61
C 0.69 -0.77 0.85
H -1.50 2.92 -3.05
H -1.00 1.84 -4.37
H -0.41 1.54 -2.72
H -2.99 2.05 -1.03
H -3.82 0.49 -1.05
H -1.65 -0.70 -0.62
H -0.98 2.17 0.20
H 0.81 2.52 1.66
H 2.79 1.72 2.91
H 3.42 -0.66 2.85
H 1.09 -3.38 -0.42
H 1.36 -4.78 0.62
H 0.10 -3.61 1.04
H 0.10 -1.46 0.27

Frequencies (harmonic, cm-1): 11, 44, 52, 69, 87, 117, 169, 178, 206, 253, 259, 268, 301, 328, 370, 422, 440, 466, 568, 615, 689, 697, 713, 752, 755, 790, 840, 870, 878, 911, 931, 975, 980, 985, 990, 991, 1004, 1014, 1083, 1112, 1122, 1184, 1192, 1237, 1254, 1296, 1327, 1348, 1354, 1359, 1362, 1459, 1466, 1474, 1477, 1492, 1493, 1509, 1619, 1635, 1699, 3041, 3045, 3048, 3105, 3129, 3134, 3134, 3147, 3149, 3162, 3178, 3186, 3204, 3215
Zero-point energy: 5.977 eV
Entropy at 298.15 K (vibrations below 60 cm^-1 counted as 60): 510.3 J/(mol K)
Rotational constants (GHz): 1.009, 0.267, 0.227

### CSC/C=C\c1cccc(SC)c1, C11H14S2

27
CSC/C=C\c1cccc(SC)c1
C -3.23 -1.17 -1.42
S -1.52 -1.70 -1.64
C -1.09 -1.93 0.11
C 0.28 -2.51 0.23
C 1.40 -1.85 0.57
C 1.53 -0.41 0.85
C 2.36 0.01 1.88
C 2.49 1.36 2.17
C 1.80 2.31 1.42
C 0.98 1.90 0.37
S 0.16 3.17 -0.53
C -0.66 2.25 -1.84
C 0.85 0.54 0.08
H -3.28 -0.26 -0.82
H -3.82 -1.95 -0.96
H -3.63 -0.96 -2.41
H -1.82 -2.62 0.55
H -1.16 -0.97 0.63
H 0.36 -3.58 0.05
H 2.30 -2.44 0.69
H 2.90 -0.72 2.47
H 3.13 1.69 2.98
H 1.91 3.36 1.64
H -1.17 3.00 -2.44
H -1.39 1.55 -1.44
H 0.06 1.72 -2.46
H 0.25 0.21 -0.75

Frequencies (harmonic, cm-1): 26, 46, 52, 83, 109, 118, 171, 180, 197, 238, 244, 268, 328, 367, 410, 433, 468, 471, 566, 665, 687, 699, 729, 745, 751, 798, 818, 886, 910, 913, 937, 969, 975, 989, 989, 993, 996, 1012, 1039, 1108, 1131, 1171, 1189, 1226, 1264, 1270, 1306, 1349, 1357, 1365, 1435, 1451, 1473, 1476, 1484, 1489, 1492, 1514, 1614, 1636, 1690, 3036, 3042, 3045, 3097, 3121, 3135, 3144, 3148, 3149, 3173, 3176, 3184, 3197, 3202
Zero-point energy: 5.989 eV
Entropy at 298.15 K (vibrations below 60 cm^-1 counted as 60): 502.9 J/(mol K)
Rotational constants (GHz): 0.765, 0.458, 0.303

### CSC/C=C/c1cccc([N+](=O)[O-])c1, C10H11NO2S

25
CSC/C=C/c1cccc([N+](=O)[O-])c1
C 2.69 -0.68 2.75
S 1.55 -0.09 4.01
C -0.01 -0.68 3.28
C -0.32 0.05 2.02
C -0.29 -0.52 0.81
C -0.52 0.16 -0.47
C -0.53 1.55 -0.60
C -0.76 2.15 -1.83
C -0.97 1.38 -2.97
C -0.95 0.00 -2.83
N -1.17 -0.83 -4.02
O -1.15 -2.05 -3.87
O -1.35 -0.27 -5.08
C -0.73 -0.62 -1.61
H 3.68 -0.35 3.05
H 2.68 -1.77 2.70
H 2.45 -0.25 1.78
H 0.05 -1.75 3.11
H -0.76 -0.49 4.04
H -0.54 1.11 2.13
H -0.08 -1.58 0.75
H -0.35 2.17 0.26
H -0.76 3.23 -1.91
H -1.15 1.82 -3.94
H -0.72 -1.70 -1.56

Frequencies (harmonic, cm-1): 16, 41, 54, 72, 91, 132, 169, 178, 224, 256, 283, 300, 364, 390, 432, 444, 535, 547, 624, 682, 694, 712, 745, 760, 815, 824, 854, 880, 928, 938, 947, 980, 988, 1004, 1006, 1016, 1086, 1107, 1121, 1186, 1188, 1239, 1253, 1319, 1322, 1339, 1356, 1360, 1386, 1462, 1471, 1475, 1492, 1522, 1591, 1625, 1666, 1701, 3042, 3051, 3109, 3130, 3142, 3148, 3164, 3193, 3209, 3219, 3239
Zero-point energy: 5.259 eV
Entropy at 298.15 K (vibrations below 60 cm^-1 counted as 60): 497.7 J/(mol K)
Rotational constants (GHz): 1.569, 0.220, 0.206

### CSC/C=C\c1cccc([N+](=O)[O-])c1, C10H11NO2S

25
CSC/C=C\c1cccc([N+](=O)[O-])c1
C -1.36 0.19 -3.40
S -0.61 -1.26 -2.64
C -1.58 -1.28 -1.10
C -1.02 -2.29 -0.16
C -0.18 -2.06 0.86
C 0.39 -0.76 1.26
C 0.66 -0.53 2.62
C 1.18 0.68 3.05
C 1.47 1.69 2.13
C 1.22 1.44 0.80
N 1.51 2.49 -0.19
O 2.13 3.47 0.19
O 1.12 2.32 -1.33
C 0.70 0.24 0.34
H -1.17 1.07 -2.80
H -0.89 0.31 -4.38
H -2.43 0.04 -3.54
H -1.55 -0.28 -0.67
H -2.61 -1.53 -1.35
H -1.34 -3.32 -0.32
H 0.09 -2.90 1.49
H 0.44 -1.30 3.34
H 1.37 0.85 4.10
H 1.88 2.64 2.44
H 0.59 0.08 -0.73

Frequencies (harmonic, cm-1): 35, 37, 50, 82, 107, 129, 177, 182, 210, 266, 276, 358, 398, 420, 445, 468, 534, 555, 662, 683, 685, 721, 742, 764, 810, 820, 834, 917, 930, 945, 977, 981, 988, 996, 1005, 1018, 1040, 1103, 1131, 1171, 1183, 1226, 1261, 1272, 1320, 1344, 1359, 1386, 1439, 1469, 1476, 1487, 1499, 1519, 1588, 1624, 1663, 1688, 3039, 3045, 3097, 3128, 3147, 3154, 3177, 3182, 3201, 3206, 3236
Zero-point energy: 5.274 eV
Entropy at 298.15 K (vibrations below 60 cm^-1 counted as 60): 490.3 J/(mol K)
Rotational constants (GHz): 0.805, 0.462, 0.304